Bonds broken and formed (computed, gas phase, 298.15 K, bond dissociation enthalpies in kJ/mol, ±2 kJ/mol)

COOCC(=O)NCC(N)=O + N -> NCC(=O)NCC(N)=O + COO
Broken: C-O in COOCC(=O)NCC(N)=O 275.0, N-H in N 448.6
Formed: C-N in NCC(=O)NCC(N)=O 353.6, O-H in COO 357.1
ΔH = 723.6 - 710.7 = 12.9 kJ/mol